Conformers, computed (gas phase, atoms numbered as in the SMILES, hydrogens last, ±0.1 kcal/mol):

C[S@](=O)/C=C/CBr

{"conformer": "1", "shape": "C1-S2-C4-C5 116°; C4-C5-C6-Br7 113°", "energy_above_the_lowest_kcal_per_mol": 0.00}
{"conformer": "2", "shape": "C1-S2-C4-C5 119°; C4-C5-C6-Br7 -114°", "energy_above_the_lowest_kcal_per_mol": 0.12}
{"conformer": "3", "shape": "C1-S2-C4-C5 -118°; C4-C5-C6-Br7 -114°", "energy_above_the_lowest_kcal_per_mol": 1.42}
{"conformer": "4", "shape": "C1-S2-C4-C5 -119°; C4-C5-C6-Br7 119°", "energy_above_the_lowest_kcal_per_mol": 1.91}

CCc1ncccc1C#N

{"conformer": "1", "shape": "C1-C2-C3-N4 -92°", "energy_above_the_lowest_kcal_per_mol": 0.00}
{"conformer": "2", "shape": "C1-C2-C3-N4 -1°", "energy_above_the_lowest_kcal_per_mol": 0.64}

C=CCO/C=C/CCO

{"conformer": "1", "shape": "C1-C2-C3-O4 126°; C2-C3-O4-C5 179°; C3-O4-C5-C6 0°; C5-C6-C7-C8 -121°; C6-C7-C8-O9 -63°", "energy_above_the_lowest_kcal_per_mol": 0.00}
{"conformer": "2", "shape": "C1-C2-C3-O4 0°; C2-C3-O4-C5 -179°; C3-O4-C5-C6 0°; C5-C6-C7-C8 115°; C6-C7-C8-O9 176°", "energy_above_the_lowest_kcal_per_mol": 0.13}
{"conformer": "3", "shape": "C1-C2-C3-O4 -4°; C2-C3-O4-C5 -79°; C3-O4-C5-C6 3°; C5-C6-C7-C8 -105°; C6-C7-C8-O9 -56°", "energy_above_the_lowest_kcal_per_mol": 0.17}
{"conformer": "4", "shape": "C1-C2-C3-O4 -126°; C2-C3-O4-C5 -178°; C3-O4-C5-C6 -1°; C5-C6-C7-C8 -114°; C6-C7-C8-O9 -177°", "energy_above_the_lowest_kcal_per_mol": 0.18}
{"conformer": "5", "shape": "C1-C2-C3-O4 -126°; C2-C3-O4-C5 -179°; C3-O4-C5-C6 -1°; C5-C6-C7-C8 -115°; C6-C7-C8-O9 -180°", "energy_above_the_lowest_kcal_per_mol": 0.26}